Vibrations, calculated (gas phase, harmonic):

CC(=O)N1CC[C@@H]([N+](=O)[O-])CC1=O, C7H10N2O4

Vibrational wavenumbers, cm⁻¹: 34, 53, 69, 73, 162, 237, 246, 274, 293, 339, 356, 400, 422, 475, 542, 572, 603, 622, 646, 687, 708, 795, 872, 891, 922, 956, 980, 1028, 1054, 1067, 1082, 1135, 1181, 1196, 1248, 1264, 1300, 1338, 1343, 1368, 1376, 1389, 1410, 1413, 1439, 1456, 1462, 1484, 1489, 1527, 1612, 1763, 1769, 3055, 3058, 3065, 3073, 3122, 3127, 3142, 3146, 3156, 3174
Zero-point energy: 113.7 kcal/mol
Entropy at 298.15 K (vibrations below 60 cm^-1 counted as 60): 453.2 J/(mol K)
Rotational constants (GHz): 1.522, 0.578, 0.506

CC(=O)N1CCCCC1=O, C7H11NO2

Vibrational wavenumbers, cm⁻¹: 43, 85, 105, 229, 242, 269, 326, 359, 408, 450, 489, 558, 587, 625, 663, 686, 834, 881, 921, 938, 971, 1019, 1053, 1067, 1102, 1122, 1178, 1190, 1208, 1282, 1298, 1318, 1333, 1371, 1381, 1398, 1412, 1431, 1462, 1471, 1484, 1496, 1507, 1528, 1756, 1757, 3034, 3037, 3043, 3046, 3073, 3096, 3100, 3124, 3139, 3157, 3172
Zero-point energy: 112.0 kcal/mol
Entropy at 298.15 K (vibrations below 60 cm^-1 counted as 60): 399.3 J/(mol K)
Rotational constants (GHz): 2.214, 1.162, 0.797